Computed enthalpies of isomers (gas phase, 298.15 K, from a machine-learned potential, ±0.3 kcal/mol)

C16H16O2:

isomer: enthalpy above the lowest of these (kcal/mol)
COc1ccc([C@H](c2ccccc2)[C@@H]2CO2)cc1: 0.0
COc1ccc([C@H](c2ccccc2)[C@H]2CO2)cc1: 0.0

C8H12ClP:

CP(C)[C@@H]1C=C[C@H](Cl)C=C1: 0.0
CP(C)/C=C/C=C/C=C\Cl: 14.9

C13H13NO3:

O=C1NC(=O)[C@H](C2CC2)[C@H]1Oc1ccccc1: 0.0
O=C1NC(=O)[C@H](C2CC2)[C@@H]1Oc1ccccc1: 0.9

C14H22N6O2:

O[C@H]1[C@H]2CCC[C@H]2[C@@H]1[C@@H](O/C=N\[C@@H]1CCCN1)c1nnn[nH]1: 0.0
O[C@H]1[C@@H]2CCC[C@@H]2[C@H]1[C@H](O/C=N\[C@@H]1CCCN1)c1nnn[nH]1: 0.2
O[C@H]1[C@H]2CCC[C@@H]2[C@H]1[C@@H](O/C=N/[C@@H]1CCCN1)c1nnn[nH]1: 20.1
O[C@H]1[C@H]2CCC[C@@H]2[C@@H]1[C@H](O/C=N/[C@H]1CCCN1)c1nnn[nH]1: 22.0